# Calculated bond dissociation enthalpy by substituent (gas phase, 298.15 K, machine-learned potential, ±0.6 kcal/mol)

| substituent | molecule | product | bond dissociation enthalpy (kcal/mol) |
| --- | --- | --- | --- |
| 4-methoxyphenyl | COc1ccc(-c2c[nH]c3ccccc23)cc1 | COc1ccc(-c2c[nH]c3[c]cccc23)cc1 + [H] | 113.3 |
| methylthio | CSc1c[nH]c2ccccc12 | CSc1c[nH]c2[c]cccc12 + [H] | 113.4 |
| hydroxy | Oc1c[nH]c2ccccc12 | Oc1c[nH]c2[c]cccc12 + [H] | 113.5 |
| carbamoyl | NC(=O)c1c[nH]c2ccccc12 | NC(=O)c1c[nH]c2[c]cccc12 + [H] | 113.5 |
| difluoromethyl | FC(F)c1c[nH]c2ccccc12 | FC(F)c1c[nH]c2[c]cccc12 + [H] | 113.6 |
| 4-nitrophenyl | O=[N+]([O-])c1ccc(-c2c[nH]c3ccccc23)cc1 | O=[N+]([O-])c1ccc(-c2c[nH]c3[c]cccc23)cc1 + [H] | 113.6 |
| fluoro | Fc1c[nH]c2ccccc12 | Fc1c[nH]c2[c]cccc12 + [H] | 113.7 |
| trifluoromethoxy | FC(F)(F)Oc1c[nH]c2ccccc12 | FC(F)(F)Oc1c[nH]c2[c]cccc12 + [H] | 113.7 |

| substituent | molecule | product | bond dissociation enthalpy (kcal/mol) |
| --- | --- | --- | --- |
| H | FC(F)(F)Cc1ccccc1 | [CH2]C(F)(F)F + [c]1ccccc1 | 105.5 |
| isopropyl | CC(C)c1cccc(CC(F)(F)F)c1 | CC(C)c1c[c]ccc1 + [CH2]C(F)(F)F | 105.5 |
| acetamido | CC(=O)Nc1cccc(CC(F)(F)F)c1 | CC(=O)Nc1c[c]ccc1 + [CH2]C(F)(F)F | 105.6 |
| allyl | C=CCc1cccc(CC(F)(F)F)c1 | C=CCc1c[c]ccc1 + [CH2]C(F)(F)F | 105.6 |
| 4-methylphenyl | Cc1ccc(-c2cccc(CC(F)(F)F)c2)cc1 | Cc1ccc(-c2c[c]ccc2)cc1 + [CH2]C(F)(F)F | 105.6 |
| phosphonooxy | O=P(O)(O)Oc1cccc(CC(F)(F)F)c1 | O=P(O)(O)Oc1c[c]ccc1 + [CH2]C(F)(F)F | 105.6 |
| 2-oxopropyl | CC(=O)Cc1cccc(CC(F)(F)F)c1 | CC(=O)Cc1c[c]ccc1 + [CH2]C(F)(F)F | 105.7 |
| carbamoyl | NC(=O)c1cccc(CC(F)(F)F)c1 | NC(=O)c1c[c]ccc1 + [CH2]C(F)(F)F | 105.7 |

| substituent | molecule | product | bond dissociation enthalpy (kcal/mol) |
| --- | --- | --- | --- |
| 2-hydroxyethyl | OCCCc1cccc(C(F)(F)F)c1 | OCCCc1[c]ccc(C(F)(F)F)c1 + [H] | 112.8 |
| H | Cc1cccc(C(F)(F)F)c1 | Cc1[c]ccc(C(F)(F)F)c1 + [H] | 112.8 |
| allyl | C=CCCc1cccc(C(F)(F)F)c1 | C=CCCc1[c]ccc(C(F)(F)F)c1 + [H] | 112.8 |
| hydroxy | OCc1cccc(C(F)(F)F)c1 | OCc1[c]ccc(C(F)(F)F)c1 + [H] | 113.0 |
| vinyl | C=CCc1cccc(C(F)(F)F)c1 | C=CCc1[c]ccc(C(F)(F)F)c1 + [H] | 113.2 |
| carboxy | O=C(O)Cc1cccc(C(F)(F)F)c1 | O=C(O)Cc1[c]ccc(C(F)(F)F)c1 + [H] | 113.2 |
| propynyl | CC#CCc1cccc(C(F)(F)F)c1 | CC#CCc1[c]ccc(C(F)(F)F)c1 + [H] | 113.2 |